**Isomers, computed (isolated molecules, 298.15 K, ±0.3 kcal/mol)**

**C12H24F2N2O2Si**

isomer	relative enthalpy (kcal/mol)
CN[C@]1(C(C)(F)F)C[C@@]1(CCO)[Si](C)(C)C/C=N\O	0.0
CN[C@]1(C(C)(F)F)C[C@]1(CCO)[Si](C)(C)C/C=N/O	0.5
CN[C@]1(C(C)(F)F)C[C@]1(CCO)[Si](C)(C)C/C=N\O	3.7
CN[C@]1(C(C)(F)F)C[C@@]1(CCO)[Si](C)(C)C/C=N/O	3.8

**C10H12O2S**

isomer	relative enthalpy (kcal/mol)
CC#CC[C@H](O)[C@@H](O)c1cccs1	0.0
CC#CC[C@H](O)[C@H](O)c1cccs1	0.0

**C8H4N2**

isomer	relative enthalpy (kcal/mol)
C#Cc1ccc(C#N)nc1	0.0
C#Cc1ccnc(C#N)c1	0.3
C#Cc1cc(C#N)ccn1	0.8